## Calculated bonds broken and formed (gas phase, 298.15 K, bond dissociation enthalpies in kcal/mol, ±0.4 kcal/mol)

CSCN=C=O + CCl -> CSC(C)N=C=O + Cl: ΔH -10.9 kcal/mol
  broken: C-H in CSCN=C=O 89.8, C-Cl in CCl 83.6
  formed: C-C in CSC(C)N=C=O 81.3, H-Cl in Cl 103.0

NCCN=C=O + Cl -> NC(Cl)CN=C=O + [H][H]: ΔH 9.5 kcal/mol
  broken: C-H in NCCN=C=O 92.5, Cl-H in Cl 103.0
  formed: C-Cl in NC(Cl)CN=C=O 81.9, H-H in [H][H] 104.1

O=C=NCC1CO1 + C -> CN=C=O + CC1CO1: ΔH 3.8 kcal/mol
  broken: N-C in O=C=NCC1CO1 89.3, C-H in C 104.7
  formed: N-C in CN=C=O 90.5, C-H in CC1CO1 99.7

O=C=NCCl + BrBr -> O=C=NC(Cl)Br + Br: ΔH -7.1 kcal/mol
  broken: C-H in O=C=NCCl 91.9, Br-Br in BrBr 46.0
  formed: C-Br in O=C=NC(Cl)Br 57.8, H-Br in Br 87.2

O=C=NCS + [H][H] -> CN=C=O + S: ΔH -13.7 kcal/mol
  broken: C-S in O=C=NCS 67.4, H-H in [H][H] 104.1
  formed: C-H in CN=C=O 94.3, S-H in S 90.9